Computed conformers of C[C@H]1O[C@@H]1Cc1ccccc1 (isolated molecules, atoms numbered as in the SMILES, hydrogens last, machine-learned potential, ±0.4 kJ/mol)

conformer: shape | energy above the lowest (kJ/mol)
- 1: O3-C4-C5-C6 79°; C4-C5-C6-C7 -66° | 0.00
- 2: O3-C4-C5-C6 -163°; C4-C5-C6-C7 -85° | 0.05
- 3: O3-C4-C5-C6 -164°; C4-C5-C6-C7 95° | 0.10